## Enthalpies of homolysis, computed (gas phase, 298.15 K, ±0.5 kcal/mol)

### CC(C)C1CC(CO)CCC1=O

bond	radicals formed	enthalpy of homolysis (kcal/mol)
O-H	CC(C)C1CC(C[O])CCC1=O + [H]	104.8
C-H	[CH2]C(C)C1CC(CO)CCC1=O + [H]	101.7
C-H	CC(C)C1CC(CO)[CH]CC1=O + [H]	98.7
C-H	CC(C)C1[CH]C(CO)CCC1=O + [H]	98.6
C-H	CC(C)C1C[C](CO)CCC1=O + [H]	98.4
C-H	C[C](C)C1CC(CO)CCC1=O + [H]	96.3
C-H	CC(C)C1CC([CH]O)CCC1=O + [H]	95.2
C-O	[CH2]C1CCC(=O)C(C(C)C)C1 + [OH]	94.4
C-H	CC(C)C1CC(CO)C[CH]C1=O + [H]	91.6
C-H	CC(C)[C]1CC(CO)CCC1=O + [H]	87.9
C-C	[CH3] + C[CH]C1CC(CO)CCC1=O	87.6
C-C	CC(C)C1C[CH]CCC1=O + [CH2]O	85.9
C-C	C[CH]C + O=C1[CH]CC(CO)CC1	78.2

### CC(C)C1CC(Cl)CCC1=O

bond	radicals formed	enthalpy of homolysis (kcal/mol)
C-H	[CH2]C(C)C1CC(Cl)CCC1=O + [H]	101.2
C-H	CC(C)C1CC(Cl)[CH]CC1=O + [H]	97.8
C-H	CC(C)C1[CH]C(Cl)CCC1=O + [H]	97.3
C-H	CC(C)C1C[C](Cl)CCC1=O + [H]	97.0
C-H	C[C](C)C1CC(Cl)CCC1=O + [H]	96.3
C-H	CC(C)C1CC(Cl)C[CH]C1=O + [H]	92.4
C-C	[CH3] + C[CH]C1CC(Cl)CCC1=O	88.3
C-H	CC(C)[C]1CC(Cl)CCC1=O + [H]	88.1
C-Cl	CC(C)C1C[CH]CCC1=O + [Cl]	85.6
C-C	C[CH]C + O=C1[CH]CC(Cl)CC1	79.1

### CC(C)C1CC(F)CCC1=O

bond	radicals formed	enthalpy of homolysis (kcal/mol)
C-F	CC(C)C1C[CH]CCC1=O + [F]	115.1
C-H	[CH2]C(C)C1CC(F)CCC1=O + [H]	101.2
C-H	CC(C)C1CC(F)[CH]CC1=O + [H]	99.7
C-H	CC(C)C1C[C](F)CCC1=O + [H]	99.6
C-H	CC(C)C1[CH]C(F)CCC1=O + [H]	99.2
C-H	C[C](C)C1CC(F)CCC1=O + [H]	97.1
C-H	CC(C)C1CC(F)C[CH]C1=O + [H]	92.1
C-H	CC(C)[C]1CC(F)CCC1=O + [H]	88.5
C-C	[CH3] + C[CH]C1CC(F)CCC1=O	87.6
C-C	C[CH]C + O=C1[CH]CC(F)CC1	78.9

### CC(C)C1CC(O)CCC1=O

bond	radicals formed	enthalpy of homolysis (kcal/mol)
O-H	CC(C)C1CC([O])CCC1=O + [H]	106.4
C-H	[CH2]C(C)C1CC(O)CCC1=O + [H]	101.1
C-H	CC(C)C1CC(O)[CH]CC1=O + [H]	100.0
C-H	CC(C)C1[CH]C(O)CCC1=O + [H]	98.6
C-H	C[C](C)C1CC(O)CCC1=O + [H]	96.2
C-O	CC(C)C1C[CH]CCC1=O + [OH]	95.7
C-H	CC(C)C1C[C](O)CCC1=O + [H]	94.5
C-H	CC(C)C1CC(O)C[CH]C1=O + [H]	91.9
C-H	CC(C)[C]1CC(O)CCC1=O + [H]	88.4
C-C	[CH3] + C[CH]C1CC(O)CCC1=O	88.1
C-C	C[CH]C + O=C1[CH]CC(O)CC1	78.8